A relaxed molecule, calculated positions (Å). Atoms in the order of the SMILES, hydrogens last

ClCc1ccc(-c2ccncc2)cc1

Positions:
Cl1 -2.990 2.463 3.267
C2 -3.254 0.904 2.411
C3 -2.091 0.562 1.539
C4 -1.094 -0.296 1.993
C5 -0.010 -0.610 1.185
C6 0.103 -0.063 -0.095
C7 1.258 -0.390 -0.955
C8 1.789 -1.678 -1.006
C9 2.873 -1.934 -1.835
N10 3.460 -1.011 -2.602
C11 2.948 0.222 -2.547
C12 1.864 0.577 -1.755
C13 -0.898 0.801 -0.546
C14 -1.983 1.108 0.261
H15 -4.166 1.030 1.836
H16 -3.409 0.157 3.183
H17 -1.163 -0.715 2.989
H18 0.765 -1.266 1.556
H19 1.351 -2.481 -0.428
H20 3.289 -2.931 -1.892
H21 3.434 0.965 -3.166
H22 1.515 1.600 -1.745
H23 -0.836 1.213 -1.544
H24 -2.755 1.774 -0.103

Aromatic bonds: C3:C4, C3:C14, C4:C5, C5:C6, C6:C13, C7:C8, C7:C12, C8:C9, C9:N10, N10:C11, C11:C12, C13:C14

Angles: Cl1–C2–C3 111°, C2–C3–C4 121°, C2–C3–C14 120°, C4–C3–C14 119°, C3–C4–C5 121°, C4–C5–C6 121°, C5–C6–C7 121°, C5–C6–C13 119°, C7–C6–C13 121°, C6–C7–C8 122°, C6–C7–C12 121°, C8–C7–C12 117°, C7–C8–C9 119°, C8–C9–N10 124°, C9–N10–C11 116°, N10–C11–C12 124°, C7–C12–C11 119°, C6–C13–C14 121°, C3–C14–C13 120°